# Geometry and vibrations of CC#C/C=C\C(=O)OCCF, C8H9FO2 (computed, isolated molecules, Å, at the energy minimum)

Vibrational wavenumbers, cm⁻¹: 16, 25, 57, 67, 83, 128, 167, 193, 270, 283, 336, 365, 420, 437, 506, 595, 695, 729, 797, 831, 890, 912, 968, 992, 1052, 1055, 1082, 1112, 1148, 1155, 1216, 1255, 1284, 1328, 1405, 1416, 1436, 1450, 1478, 1488, 1490, 1513, 1660, 1778, 2295, 3048, 3066, 3083, 3122, 3128, 3135, 3153, 3165, 3218
Zero-point energy: 406.6 kJ/mol
Entropy at 298.15 K (vibrations below 60 cm^-1 counted as 60): 466.7 J/(mol K)
Rotational constants (GHz): 2.300, 0.449, 0.408

20
CC#C/C=C\C(=O)OCCF C8H9FO2
C 0.9079 3.8991 1.3477
C -1.0762 -2.7260 0.2398
H 2.6968 1.0290 -1.8206
H 0.5317 4.7451 0.7752
H 1.7737 4.2341 1.9160
C -2.4355 -2.3256 -0.2633
H -0.9633 -2.4019 1.2731
O -0.0266 -2.1722 -0.5585
H 0.1360 3.5844 2.0472
F -2.6753 -2.9123 -1.4954
H -0.9531 -3.8029 0.1664
C 0.2774 -0.8835 -0.2847
H 1.7355 -1.1463 -1.8821
H -3.1997 -2.6753 0.4310
H -2.5105 -1.2472 -0.3795
C 1.3653 -0.4278 -1.1671
C 1.2697 2.8015 0.4612
C 1.5279 1.8584 -0.2492
O -0.2811 -0.2354 0.5652
C 1.8995 0.8049 -1.1225